## Enthalpies of isomers (calculated, gas phase, 298.15 K)

### C8H11ClO (±0.2 kcal/mol)

| isomer | ΔH relative to the lowest isomer listed (kcal/mol) |
| --- | --- |
| CC(=O)[C@@H]1C[C@@H]1/C=C\CCl | 1.7 |
| CC(=O)[C@@H]1C[C@H]1/C=C\CCl | 0.5 |
| CC(=O)[C@@H]1C[C@@H]1/C=C/CCl | 0.1 |
| CC(=O)[C@@H]1C[C@H]1/C=C/CCl | 0.0 |

### C8H13BO2 (±0.5 kcal/mol)

| isomer | ΔH relative to the lowest isomer listed (kcal/mol) |
| --- | --- |
| C#C[C@H]1CC[C@H](B(O)O)CC1 | 13.1 |
| CC/C=C/C=C/C=C/B(O)O | 6.3 |
| C=C[C@@H]1C=CCC[C@H]1B(O)O | 0.0 |

### C5H4N2 (±0.3 kcal/mol)

| isomer | ΔH relative to the lowest isomer listed (kcal/mol) |
| --- | --- |
| C#C[C@@H]1CN1C#N | 51.5 |
| N#C[C@@H]1C[C@H]1C#N | 0.0 |